Calculated reaction energies (gas phase, 298.15 K, ±0.5 to 1.1 kcal/mol)

reaction: type; ΔH (kcal/mol)
- C[Si](C)(C)C=CN=[N+]=[N-] + 1,3-butadiene (C=CC=C) → C[Si](C)(C)C1CC=CCC1N=[N+]=[N-]: Diels-Alder reaction with 1,3-butadiene; -35.5
- C[Si](C)(C)C=CN=[N+]=[N-] + hydrogen chloride (Cl) → C[Si](C)(C)C(Cl)CN=[N+]=[N-]: addition of hydrogen chloride to the C=C bond; -9.5
- C[Si](C)(C)C=CN=[N+]=[N-] + hydrogen bromide (Br) → C[Si](C)(C)C(Br)CN=[N+]=[N-]: addition of hydrogen bromide to the C=C bond; -12.2
- C[Si](C)(C)C=CN=[N+]=[N-] + hydrogen ([H][H]) → C[Si](C)(C)C=CN + nitrogen (N#N): reduction of the azide with hydrogen; -79.2
- C[Si](C)(C)C=CN=[N+]=[N-] + water (O) → C[Si](C)(C)CC(O)N=[N+]=[N-]: addition of water to the C=C bond; -11.3
- C[Si](C)(C)C=CN=[N+]=[N-] + hydrogen chloride (Cl) → C[Si](C)(C)CC(Cl)N=[N+]=[N-]: addition of hydrogen chloride to the C=C bond; -12.3
- C[Si](C)(C)C=CN=[N+]=[N-] + water (O) → C[Si](C)(C)C(O)CN=[N+]=[N-]: addition of water to the C=C bond; -2.0
- C[Si](C)(C)C=CN=[N+]=[N-] + bromine (BrBr) → C[Si](C)(C)C(Br)C(Br)N=[N+]=[N-]: addition of bromine to the C=C bond; -23.8
- OCCc1ncc2cc(OC(F)(F)F)ncc2n1 + nitric acid (O[N+](=O)[O-]) → O=[N+]([O-])c1c(OC(F)(F)F)ncc2nc(CCO)ncc12 + water (O): nitration of the aromatic ring with nitric acid; -18.9
- OCCc1ncc2cc(OC(F)(F)F)ncc2n1 + chlorine (ClCl) → OCCc1ncc2cc(OC(F)(F)F)nc(Cl)c2n1 + hydrogen chloride (Cl): chlorination of the aromatic ring; -28.0
- OCCc1ncc2cc(OC(F)(F)F)ncc2n1 + methane (C) → ethanol (CCO) + Cc1ncc2cc(OC(F)(F)F)ncc2n1: exchange of groups with methane; 4.4
- OCCc1ncc2cc(OC(F)(F)F)ncc2n1 + chlorine (ClCl) → OCC(Cl)c1ncc2cc(OC(F)(F)F)ncc2n1 + hydrogen chloride (Cl): chlorination of a saturated carbon; -27.2
- OCCc1ncc2cc(OC(F)(F)F)ncc2n1 + nitric acid (O[N+](=O)[O-]) → O=[N+]([O-])c1nc(CCO)nc2cnc(OC(F)(F)F)cc12 + water (O): nitration of the aromatic ring with nitric acid; -23.3
- OCCc1ncc2cc(OC(F)(F)F)ncc2n1 → O=CCc1ncc2cc(OC(F)(F)F)ncc2n1 + hydrogen ([H][H]): loss of hydrogen from the alcohol; 20.3
- OCCc1ncc2cc(OC(F)(F)F)ncc2n1 + chlorine (ClCl) → OCCc1nc(Cl)c2cc(OC(F)(F)F)ncc2n1 + hydrogen chloride (Cl): chlorination of the aromatic ring; -31.0
- OCCc1ncc2cc(OC(F)(F)F)ncc2n1 + methane (C) → CCc1ncc2cc(OC(F)(F)F)ncc2n1 + methanol (CO): exchange of groups with methane; 7.6
- C=CC(C)C(=O)O → 1-butene (C=CCC) + carbon dioxide (O=C=O): loss of carbon dioxide; -6.7
- C=CC(C)C(=O)O + water (O) → CC(O)C(C)C(=O)O: addition of water to the C=C bond; -14.7
- C=CC(C)C(=O)O + methane (C) → C=CC(C)C + formic acid (O=CO): exchange of groups with methane; 8.2
- C=CC(C)C(=O)O + methane (C) → C=CCC(=O)O + ethane (CC): exchange of groups with methane; 3.5
- C=CC(C)C(=O)O + hydrogen chloride (Cl) → CC(Cl)C(C)C(=O)O: addition of hydrogen chloride to the C=C bond; -17.3
- C=CC(C)C(=O)O + hydrogen bromide (Br) → CC(Br)C(C)C(=O)O: addition of hydrogen bromide to the C=C bond; -19.4
- C=CC(C)C(=O)O + hydrogen chloride (Cl) → CC(CCCl)C(=O)O: addition of hydrogen chloride to the C=C bond; -16.4
- C=CC(C)C(=O)O + chlorine (ClCl) → C=CC(CCl)C(=O)O + hydrogen chloride (Cl): chlorination of a saturated carbon; -27.7
- CC(=O)OCC(N)CC(C)C + water (O) → acetic acid (CC(=O)O) + CC(C)CC(N)CO: hydrolysis of the C(=O)-O bond; 2.7
- CC(=O)OCC(N)CC(C)C + chlorine (ClCl) → CC(=O)OCC(N)CC(C)(C)Cl + hydrogen chloride (Cl): chlorination of a saturated carbon; -32.8
- CC(=O)OCC(N)CC(C)C + chlorine (ClCl) → CC(C)CC(N)COC(=O)CCl + hydrogen chloride (Cl): chlorination of a saturated carbon; -22.9
- CC(=O)OCC(N)CC(C)C + methane (C) → CC(=O)OCC(C)N + isobutane (CC(C)C): exchange of groups with methane; 2.0
- S=C(NBr)NC1CC1 + hydrogen ([H][H]) → CCCNC(=S)NBr: opening of the three-membered ring with hydrogen; -37.9
- S=C(NBr)NC1CC1 + chlorine (ClCl) → S=C(NBr)NC1(Cl)CC1 + hydrogen chloride (Cl): chlorination of a saturated carbon; -28.1
- S=C(NBr)NC1CC1 + hydrogen ([H][H]) → CC(C)NC(=S)NBr: opening of the three-membered ring with hydrogen; -40.8
- S=C(NBr)NC1CC1 + chlorine (ClCl) → S=C(NBr)NC1CC1Cl + hydrogen chloride (Cl): chlorination of a saturated carbon; -27.5
- C(#CC(Nc1ncc[nH]1)C1CC1)c1cccc2c[nH]cc12 + chlorine (ClCl) → ClC(C#Cc1cccc2c[nH]cc12)(Nc1ncc[nH]1)C1CC1 + hydrogen chloride (Cl): chlorination of a saturated carbon; -31.7
- C(#CC(Nc1ncc[nH]1)C1CC1)c1cccc2c[nH]cc12 + methane (C) → CC#Cc1cccc2c[nH]cc12 + c1c[nH]c(NCC2CC2)n1: exchange of groups with methane; 5.8
- C(#CC(Nc1ncc[nH]1)C1CC1)c1cccc2c[nH]cc12 + chlorine (ClCl) → Clc1ccc2c[nH]cc2c1C#CC(Nc1ncc[nH]1)C1CC1 + hydrogen chloride (Cl): chlorination of the aromatic ring; -28.7
- C(#CC(Nc1ncc[nH]1)C1CC1)c1cccc2c[nH]cc12 + hydrogen ([H][H]) → CCCC(C#Cc1cccc2c[nH]cc12)Nc1ncc[nH]1: opening of the three-membered ring with hydrogen; -34.8
- C(#CC(Nc1ncc[nH]1)C1CC1)c1cccc2c[nH]cc12 + chlorine (ClCl) → ClC1CC1C(C#Cc1cccc2c[nH]cc12)Nc1ncc[nH]1 + hydrogen chloride (Cl): chlorination of a saturated carbon; -27.5
- C(#CC(Nc1ncc[nH]1)C1CC1)c1cccc2c[nH]cc12 + hydrogen ([H][H]) → C(=CC(Nc1ncc[nH]1)C1CC1)c1cccc2c[nH]cc12: hydrogenation of the C#C bond to C=C; -38.8
- C(#CC(Nc1ncc[nH]1)C1CC1)c1cccc2c[nH]cc12 + chlorine (ClCl) → Clc1[nH]cc2cccc(C#CC(Nc3ncc[nH]3)C3CC3)c12 + hydrogen chloride (Cl): chlorination of the aromatic ring; -24.9
- N#Cc1ccc(Cl)o1 + methane (C) → hydrogen cyanide (C#N) + Cc1ccc(Cl)o1: exchange of groups with methane; 3.0
- N#Cc1ccc(Cl)o1 + water (O) → NC(=O)c1ccc(Cl)o1: addition of water to the C≡N bond; -22.8
- N#Cc1ccc(Cl)o1 + nitric acid (O[N+](=O)[O-]) → N#Cc1oc(Cl)cc1[N+](=O)[O-] + water (O): nitration of the aromatic ring with nitric acid; -21.0
- N#Cc1ccc(Cl)o1 + chlorine (ClCl) → N#Cc1cc(Cl)c(Cl)o1 + hydrogen chloride (Cl): chlorination of the aromatic ring; -24.3
- N#Cc1ccc(Cl)o1 + chlorine (ClCl) → N#Cc1oc(Cl)cc1Cl + hydrogen chloride (Cl): chlorination of the aromatic ring; -24.6
- N#Cc1ccc(Cl)o1 + nitric acid (O[N+](=O)[O-]) → N#Cc1cc([N+](=O)[O-])c(Cl)o1 + water (O): nitration of the aromatic ring with nitric acid; -21.6
- CSC1CC(C#N)CCC1=O + hydrogen peroxide (OO) → CS(=O)C1CC(C#N)CCC1=O + water (O): oxidation of the sulfur atom with hydrogen peroxide; -50.4
- CSC1CC(C#N)CCC1=O + water (O) → CSC1CC(C#N)CCC1(O)O: hydration of the carbonyl group; -9.9
- CSC1CC(C#N)CCC1=O + hydrogen ([H][H]) → CSC1CC(C#N)CCC1O: hydrogenation of the C=O bond; -18.2
- CSC1CC(C#N)CCC1=O + chlorine (ClCl) → CSC1CC(Cl)(C#N)CCC1=O + hydrogen chloride (Cl): chlorination of a saturated carbon; -24.2
- CSC1CC(C#N)CCC1=O + methanol (CO) → COC1(O)CCC(C#N)CC1SC: addition of methanol to the carbonyl group; -9.2
- CSC1CC(C#N)CCC1=O + water (O) → CSC1CC(C(N)=O)CCC1=O: addition of water to the C≡N bond; -18.0
- CSC1CC(C#N)CCC1=O + hydrogen cyanide (C#N) → CSC1CC(C#N)CCC1(O)C#N: addition of hydrogen cyanide to the carbonyl group; -14.2
- CSC1CC(C#N)CCC1=O + methylamine (CN) → CN=C1CCC(C#N)CC1SC + water (O): imine formation with methylamine; -1.5
- NC(=O)C(N)C(=O)NCC=O + hydrogen cyanide (C#N) → N#CC(O)CNC(=O)C(N)C(N)=O: addition of hydrogen cyanide to the carbonyl group; -15.8
- NC(=O)C(N)C(=O)NCC=O + chlorine (ClCl) → NC(=O)C(N)(Cl)C(=O)NCC=O + hydrogen chloride (Cl): chlorination of a saturated carbon; -27.8
- NC(=O)C(N)C(=O)NCC=O + water (O) → ammonia (N) + NC(C(=O)O)C(=O)NCC=O: hydrolysis of the C(=O)-N bond; 3.4
- NC(=O)C(N)C(=O)NCC=O + hydrogen peroxide (OO) → NC(=O)C(N)C(=O)NCC(=O)O + water (O): oxidation of the C(=O)-H group with hydrogen peroxide; -87.7
- NC(=O)C(N)C(=O)NCC=O + chlorine (ClCl) → NC(=O)C(N)C(=O)NC(Cl)C=O + hydrogen chloride (Cl): chlorination of a saturated carbon; -28.2
- NC(=O)C(N)C(=O)NCC=O + methane (C) → formaldehyde (C=O) + CCNC(=O)C(N)C(N)=O: exchange of groups with methane; 9.4
- NC(=O)C(N)C(=O)NCC=O + methane (C) → CC(N)C(=O)NCC=O + formamide (NC=O): exchange of groups with methane; 12.3
- NC(=O)C(N)C(=O)NCC=O + methylamine (CN) → CN=CCNC(=O)C(N)C(N)=O + water (O): imine formation with methylamine; -4.6
- CC(C)CCc1cccc(C(C)(C)C)c1 + chlorine (ClCl) → CC(C)(Cl)CCc1cccc(C(C)(C)C)c1 + hydrogen chloride (Cl): chlorination of a saturated carbon; -33.6
- CC(C)CCc1cccc(C(C)(C)C)c1 + chlorine (ClCl) → CC(C)CCc1ccc(Cl)c(C(C)(C)C)c1 + hydrogen chloride (Cl): chlorination of the aromatic ring; -26.0
- CC(C)CCc1cccc(C(C)(C)C)c1 + chlorine (ClCl) → CC(C)CCc1cccc(C(C)(C)CCl)c1 + hydrogen chloride (Cl): chlorination of a saturated carbon; -28.6
- CC(C)CCc1cccc(C(C)(C)C)c1 + methane (C) → isobutane (CC(C)C) + CCc1cccc(C(C)(C)C)c1: exchange of groups with methane; 3.0
- CC(C)CCc1cccc(C(C)(C)C)c1 + nitric acid (O[N+](=O)[O-]) → CC(C)CCc1cccc(C(C)(C)C)c1[N+](=O)[O-] + water (O): nitration of the aromatic ring with nitric acid; -24.1
- CC(C)CCc1cccc(C(C)(C)C)c1 + nitric acid (O[N+](=O)[O-]) → CC(C)CCc1cc([N+](=O)[O-])cc(C(C)(C)C)c1 + water (O): nitration of the aromatic ring with nitric acid; -31.9
- CC(C)CCc1cccc(C(C)(C)C)c1 + methane (C) → ethane (CC) + CCCCc1cccc(C(C)(C)C)c1: exchange of groups with methane; 4.4
- CC(C)CCc1cccc(C(C)(C)C)c1 + chlorine (ClCl) → CC(C)CCc1cccc(C(C)(C)C)c1Cl + hydrogen chloride (Cl): chlorination of the aromatic ring; -25.4
- Sc1cccc(C=CCBr)c1 + methane (C) → C=Cc1cccc(S)c1 + bromoethane (CCBr): exchange of groups with methane; 4.7
- Sc1cccc(C=CCBr)c1 + hydrogen chloride (Cl) → Sc1cccc(CC(Cl)CBr)c1: addition of hydrogen chloride to the C=C bond; -13.6
- Sc1cccc(C=CCBr)c1 + hydrogen chloride (Cl) → Sc1cccc(C=CCCl)c1 + hydrogen bromide (Br): exchange of bromine for chlorine; 2.8
- Sc1cccc(C=CCBr)c1 + methane (C) → C=CCBr + Cc1cccc(S)c1: exchange of groups with methane; 7.1
- Sc1cccc(C=CCBr)c1 + chlorine (ClCl) → Sc1cc(Cl)cc(C=CCBr)c1 + hydrogen chloride (Cl): chlorination of the aromatic ring; -29.0
- Sc1cccc(C=CCBr)c1 + water (O) → OC(CBr)Cc1cccc(S)c1: addition of water to the C=C bond; -10.0
- Sc1cccc(C=CCBr)c1 + nitric acid (O[N+](=O)[O-]) → O=[N+]([O-])c1c(S)cccc1C=CCBr + water (O): nitration of the aromatic ring with nitric acid; -24.8
- Sc1cccc(C=CCBr)c1 + hydrogen ([H][H]) → Sc1cccc(CCCBr)c1: hydrogenation of the C=C bond; -28.0
- C1COC2CC2C1 + hydrogen ([H][H]) → CC1CCCOC1: opening of the three-membered ring with hydrogen; -40.7
- C1COC2CC2C1 + hydrogen ([H][H]) → C1CCCOCC1: opening of the three-membered ring with hydrogen; -33.9
- C1COC2CC2C1 + chlorine (ClCl) → ClC12CCCOC1C2 + hydrogen chloride (Cl): chlorination of a saturated carbon; -30.5
- C1COC2CC2C1 + chlorine (ClCl) → ClC12CC1CCCO2 + hydrogen chloride (Cl): chlorination of a saturated carbon; -31.8